Calculated conformers (gas phase, atoms numbered as in the SMILES, hydrogens last, ±0.1 kcal/mol)

C=CCNc1cccc(F)c1

conformer: shape | ΔE (kcal/mol)
1: C1-C2-C3-N4 -2°; C2-C3-N4-C5 -88°; C3-N4-C5-C6 -161° | 0.00
2: C1-C2-C3-N4 -120°; C2-C3-N4-C5 178°; C3-N4-C5-C6 -165° | 0.05
3: C1-C2-C3-N4 0°; C2-C3-N4-C5 -70°; C3-N4-C5-C6 -14° | 0.25
4: C1-C2-C3-N4 11°; C2-C3-N4-C5 178°; C3-N4-C5-C6 -164° | 0.56
5: C1-C2-C3-N4 -134°; C2-C3-N4-C5 84°; C3-N4-C5-C6 164° | 0.60

F/C=C/CBr

1: C2-C3-C4-Br5 -113° | 0.00
2: C2-C3-C4-Br5 1° | 1.41